Geometry and vibrations, calculated (gas phase, Å, at the energy minimum)

**CN([C@H]1CCCNC1)[C@]12CNCC[C@@H]1CC[C@H]1CCCCN[C@H]1S2, C19H36N4S**

Vibrational wavenumbers, cm⁻¹: 45, 51, 62, 66, 103, 107, 140, 155, 157, 191, 196, 224, 226, 235, 242, 258, 276, 289, 296, 312, 321, 326, 337, 345, 372, 396, 404, 413, 432, 443, 444, 471, 489, 498, 518, 528, 530, 546, 594, 630, 643, 696, 754, 775, 784, 796, 813, 817, 826, 847, 862, 872, 880, 885, 896, 918, 948, 960, 962, 971, 980, 987, 997, 1010, 1021, 1038, 1045, 1054, 1073, 1079, 1085, 1094, 1117, 1123, 1126, 1139, 1141, 1147, 1155, 1164, 1168, 1170, 1183, 1188, 1195, 1208, 1221, 1235, 1243, 1249, 1259, 1273, 1281, 1288, 1301, 1304, 1318, 1320, 1324, 1335, 1344, 1348, 1353, 1354, 1355, 1374, 1378, 1380, 1382, 1382, 1385, 1387, 1391, 1392, 1405, 1409, 1413, 1415, 1436, 1469, 1480, 1480, 1482, 1487, 1489, 1490, 1491, 1492, 1496, 1499, 1502, 1503, 1505, 1509, 1512, 1514, 1520, 1535, 2922, 2933, 2978, 2984, 3000, 3009, 3012, 3015, 3016, 3020, 3022, 3028, 3030, 3037, 3037, 3046, 3057, 3061, 3066, 3067, 3068, 3074, 3074, 3081, 3081, 3084, 3087, 3089, 3095, 3097, 3099, 3115, 3166, 3505, 3528, 3540
Zero-point energy: 346.0 kcal/mol
Entropy at 298.15 K (vibrations below 60 cm^-1 counted as 60): 641.2 J/(mol K)
Rotational constants (GHz): 0.296, 0.191, 0.132

60
C19H36N4S
C 1.240 1.603 0.973
N -0.085 1.561 0.386
C -0.148 2.046 -0.999
C -0.216 3.572 -1.051
C -0.295 4.071 -2.491
C 0.827 3.478 -3.327
N 0.748 2.026 -3.251
C 0.988 1.548 -1.894
C -1.087 0.593 0.778
C -2.481 1.269 0.671
N -2.647 2.386 1.583
C -2.459 1.978 2.970
C -1.138 1.256 3.221
C -0.987 0.089 2.236
C 0.129 -0.904 2.609
C -0.116 -2.335 2.111
C 0.515 -2.728 0.772
C -0.054 -4.067 0.298
C 0.951 -4.933 -0.458
C 1.359 -4.403 -1.826
C 1.821 -2.948 -1.846
N 0.762 -1.964 -1.648
C 0.402 -1.611 -0.278
S -1.261 -0.881 -0.364
H 1.676 2.578 0.757
H 1.943 0.848 0.600
H 1.192 1.509 2.051
H -1.054 1.646 -1.449
H -1.078 3.922 -0.480
H 0.677 3.989 -0.573
H -1.248 3.767 -2.929
H -0.249 5.161 -2.518
H 1.792 3.860 -2.956
H 0.727 3.781 -4.369
H 1.417 1.604 -3.881
H 1.953 1.914 -1.507
H 1.006 0.458 -1.907
H -2.658 1.616 -0.345
H -3.246 0.520 0.894
H -1.943 3.078 1.353
H -3.286 1.311 3.230
H -2.545 2.861 3.605
H -0.316 1.968 3.143
H -1.125 0.859 4.240
H -1.907 -0.495 2.352
H 0.145 -0.930 3.702
H 1.119 -0.563 2.309
H -1.194 -2.504 2.045
H 0.260 -3.040 2.857
H 1.589 -2.865 0.951
H -0.393 -4.625 1.174
H -0.946 -3.887 -0.312
H 0.540 -5.937 -0.581
H 1.844 -5.040 0.166
H 2.155 -5.033 -2.231
H 0.514 -4.491 -2.517
H 2.598 -2.777 -1.097
H 2.280 -2.743 -2.816
H -0.063 -2.225 -2.172
H 1.055 -0.797 0.037

**CN([C@H]1CCCNC1)[C@]12CNCC[C@@H]1CC[C@H]1CCCCN[C@@H]1S2, C19H36N4S**

Vibrational wavenumbers, cm⁻¹: 27, 38, 50, 70, 77, 114, 134, 153, 164, 184, 204, 216, 223, 237, 244, 253, 272, 294, 306, 314, 322, 344, 349, 371, 390, 398, 410, 424, 432, 432, 456, 465, 478, 493, 515, 527, 537, 545, 580, 644, 671, 713, 773, 776, 792, 805, 809, 814, 836, 849, 865, 878, 880, 891, 897, 906, 928, 944, 955, 968, 974, 986, 1009, 1011, 1019, 1028, 1038, 1054, 1071, 1076, 1084, 1098, 1107, 1118, 1123, 1136, 1142, 1145, 1154, 1164, 1168, 1177, 1179, 1180, 1185, 1194, 1210, 1225, 1238, 1244, 1254, 1270, 1272, 1292, 1296, 1300, 1308, 1316, 1324, 1327, 1337, 1342, 1351, 1359, 1360, 1363, 1372, 1375, 1378, 1381, 1385, 1389, 1392, 1396, 1402, 1403, 1407, 1418, 1430, 1462, 1478, 1480, 1482, 1483, 1487, 1490, 1491, 1492, 1492, 1500, 1501, 1503, 1503, 1506, 1508, 1512, 1515, 1536, 2924, 2950, 2987, 2996, 3006, 3012, 3012, 3014, 3018, 3021, 3027, 3028, 3029, 3034, 3037, 3044, 3054, 3059, 3063, 3067, 3071, 3073, 3079, 3080, 3083, 3088, 3091, 3093, 3099, 3106, 3122, 3130, 3138, 3515, 3539, 3541
Zero-point energy: 346.0 kcal/mol
Entropy at 298.15 K (vibrations below 60 cm^-1 counted as 60): 641.8 J/(mol K)
Rotational constants (GHz): 0.382, 0.140, 0.124

60
C19H36N4S
C 0.487 1.369 -2.322
N -0.121 1.649 -1.034
C -1.520 2.101 -1.148
C -1.571 3.606 -1.409
C -3.010 4.107 -1.505
C -3.797 3.285 -2.511
N -3.730 1.882 -2.124
C -2.364 1.377 -2.204
C 0.183 0.750 0.068
C -0.138 1.470 1.398
N 0.647 2.678 1.602
C 2.082 2.419 1.537
C 2.520 1.641 0.296
C 1.675 0.370 0.170
C 2.205 -0.682 -0.817
C 2.344 -2.066 -0.186
C 1.045 -2.846 0.045
C 1.389 -4.227 0.630
C 1.593 -4.280 2.148
C 0.297 -4.557 2.906
C -0.736 -3.438 2.818
N -1.027 -2.922 1.488
C 0.009 -2.093 0.906
S -0.863 -0.788 -0.065
H 0.159 0.422 -2.768
H 1.570 1.351 -2.240
H 0.227 2.173 -3.008
H -2.020 1.907 -0.201
H -1.046 3.825 -2.344
H -1.038 4.132 -0.615
H -3.025 5.161 -1.786
H -3.494 4.014 -0.531
H -3.381 3.454 -3.518
H -4.842 3.595 -2.526
H -4.332 1.327 -2.717
H -1.933 1.543 -3.202
H -2.370 0.305 -2.011
H 0.071 0.774 2.215
H -1.193 1.717 1.469
H 0.409 3.325 0.860
H 2.605 3.373 1.603
H 2.351 1.841 2.427
H 2.423 2.269 -0.591
H 3.573 1.363 0.392
H 1.755 -0.096 1.157
H 1.567 -0.770 -1.693
H 3.189 -0.364 -1.172
H 2.884 -1.976 0.764
H 2.971 -2.682 -0.835
H 0.580 -3.003 -0.934
H 2.293 -4.575 0.126
H 0.608 -4.946 0.367
H 2.051 -3.354 2.507
H 2.302 -5.076 2.381
H -0.139 -5.479 2.507
H 0.511 -4.746 3.961
H -0.405 -2.586 3.417
H -1.674 -3.779 3.260
H -1.318 -3.652 0.853
H 0.507 -1.593 1.738

**C=CC#CCO, C5H6O**

Vibrational wavenumbers, cm⁻¹: 11, 112, 134, 262, 263, 340, 502, 547, 688, 746, 945, 993, 1001, 1033, 1074, 1187, 1226, 1321, 1357, 1426, 1451, 1510, 1657, 2290, 3033, 3106, 3160, 3175, 3259, 3841
Zero-point energy: 59.5 kcal/mol
Entropy at 298.15 K (vibrations below 60 cm^-1 counted as 60): 349.0 J/(mol K)
Rotational constants (GHz): 17.729, 1.310, 1.288

12
C5H6O
C -2.459 1.292 0.077
C -1.143 1.519 -0.005
C -0.159 0.494 0.120
C 0.705 -0.345 0.231
C 1.730 -1.386 0.318
O 2.515 -1.485 -0.859
H -2.846 0.298 0.244
H -3.164 2.104 -0.019
H -0.776 2.524 -0.172
H 1.254 -2.342 0.552
H 2.425 -1.156 1.122
H 1.917 -1.516 -1.609

**CC(C)c1ccc2nc(C(N)=O)[nH]c2c1, C11H13N3O**

Vibrational wavenumbers, cm⁻¹: 36, 62, 87, 116, 126, 203, 228, 252, 254, 260, 261, 294, 357, 382, 410, 452, 452, 547, 555, 562, 597, 640, 662, 669, 682, 740, 780, 798, 837, 840, 869, 904, 932, 964, 970, 975, 1005, 1064, 1104, 1140, 1145, 1154, 1181, 1225, 1251, 1305, 1320, 1337, 1349, 1368, 1402, 1403, 1422, 1479, 1489, 1492, 1497, 1509, 1513, 1533, 1570, 1619, 1623, 1676, 1761, 3032, 3033, 3035, 3106, 3111, 3116, 3118, 3180, 3181, 3208, 3595, 3656, 3744
Zero-point energy: 144.1 kcal/mol
Entropy at 298.15 K (vibrations below 60 cm^-1 counted as 60): 483.7 J/(mol K)
Rotational constants (GHz): 2.006, 0.271, 0.252

28
C11H13N3O
C 1.482 3.319 -0.857
C 2.016 1.952 -0.430
C 3.141 1.498 -1.359
C 0.908 0.924 -0.361
C 0.185 0.585 -1.529
C -0.835 -0.345 -1.525
C -1.150 -0.963 -0.311
N -2.110 -1.916 -0.020
C -1.967 -2.134 1.264
C -2.758 -3.080 2.087
N -3.696 -3.748 1.391
O -2.537 -3.202 3.280
N -0.984 -1.394 1.843
C -0.432 -0.624 0.849
C 0.599 0.316 0.845
H 2.281 4.061 -0.848
H 1.077 3.277 -1.868
H 0.689 3.656 -0.190
H 2.427 2.049 0.577
H 2.784 1.411 -2.385
H 3.958 2.220 -1.349
H 3.533 0.528 -1.057
H 0.443 1.074 -2.459
H -1.377 -0.594 -2.426
H -4.276 -4.414 1.865
H -3.792 -3.575 0.407
H -0.750 -1.447 2.819
H 1.143 0.566 1.746

**COP(=O)(Cc1ccncc1)OC, C8H12NO3P**

Vibrational wavenumbers, cm⁻¹: 36, 44, 62, 79, 95, 109, 124, 164, 213, 236, 243, 282, 343, 384, 404, 466, 492, 537, 594, 677, 728, 761, 803, 833, 840, 858, 885, 891, 981, 1004, 1009, 1084, 1094, 1096, 1104, 1137, 1190, 1193, 1213, 1215, 1222, 1242, 1264, 1280, 1299, 1370, 1446, 1457, 1481, 1484, 1509, 1509, 1518, 1519, 1531, 1610, 1647, 3056, 3057, 3066, 3128, 3140, 3143, 3165, 3171, 3172, 3176, 3192, 3202
Zero-point energy: 125.2 kcal/mol
Entropy at 298.15 K (vibrations below 60 cm^-1 counted as 60): 495.7 J/(mol K)
Rotational constants (GHz): 1.658, 0.426, 0.418

25
C8H12NO3P
C -1.868 -0.806 0.826
O -1.276 0.499 0.941
P -0.670 1.207 -0.341
O -1.275 0.773 -1.600
C 1.110 0.982 -0.235
C 1.447 -0.482 -0.188
C 1.862 -1.087 0.994
C 2.113 -2.453 1.003
N 1.976 -3.241 -0.066
C 1.576 -2.651 -1.196
C 1.301 -1.295 -1.309
O -0.797 2.736 0.020
C -2.095 3.344 -0.068
H -2.399 -0.892 -0.118
H -1.094 -1.568 0.889
H -2.555 -0.907 1.660
H 1.541 1.460 -1.115
H 1.473 1.496 0.654
H 1.986 -0.506 1.897
H 2.439 -2.940 1.914
H 1.467 -3.300 -2.056
H 0.955 -0.882 -2.247
H -2.736 2.963 0.725
H -2.539 3.138 -1.039
H -1.944 4.409 0.058

**O=C(CF)[C@H](O)c1cccs1, C7H7FO2S**

Vibrational wavenumbers, cm⁻¹: 24, 70, 89, 96, 171, 183, 261, 339, 390, 440, 481, 514, 541, 593, 606, 667, 712, 719, 773, 836, 860, 876, 919, 1015, 1064, 1092, 1099, 1122, 1191, 1204, 1245, 1261, 1300, 1331, 1392, 1400, 1432, 1476, 1484, 1574, 1777, 3051, 3069, 3140, 3216, 3229, 3254, 3708
Zero-point energy: 81.9 kcal/mol
Entropy at 298.15 K (vibrations below 60 cm^-1 counted as 60): 428.3 J/(mol K)
Rotational constants (GHz): 1.443, 0.794, 0.614

18
C7H7FO2S
O -1.530 2.155 -1.055
C -0.657 1.321 -1.124
C 0.785 1.738 -1.293
F 1.523 0.734 -1.887
C -0.991 -0.161 -0.981
O -2.381 -0.317 -0.958
C -0.346 -0.678 0.277
C 0.879 -1.268 0.427
C 1.183 -1.553 1.786
C 0.184 -1.165 2.632
S -1.132 -0.466 1.790
H 1.210 1.951 -0.312
H 0.826 2.628 -1.917
H -0.559 -0.694 -1.832
H -2.752 0.577 -0.960
H 1.532 -1.485 -0.405
H 2.091 -2.033 2.115
H 0.137 -1.282 3.701